# Computed heats of reaction (gas phase, 298.15 K, from a machine-learned potential, ±4 kJ/mol)

reaction: heat of reaction (kJ/mol) | Gibbs energy of reaction (kJ/mol)
Cc1ccc(NC(=O)NO)cc1 + nitric acid, O[N+](=O)[O-] ⇌ Cc1ccc(NC(=O)NO)cc1[N+](=O)[O-] + water, O: -120.9 | -111.0
Cc1ccc(NC(=O)NO)cc1 + water, O ⇌ Cc1ccc(NC(=O)O)cc1 + hydroxylamine, NO: 6.9 | 0.6
Cc1ccc(NC(=O)Nc2ccc(N)cc2)cc1 + chlorine, ClCl ⇌ Cc1ccc(NC(=O)Nc2ccc(N)cc2Cl)cc1 + hydrogen chloride, Cl: -125.4 | -121.0
Cc1ccc(NC(=O)Nc2ccc(N)cc2)cc1 + chlorine, ClCl ⇌ Cc1ccc(NC(=O)Nc2ccc(N)cc2)cc1Cl + hydrogen chloride, Cl: -127.7 | -122.2
Cc1ccc(NC(=O)Nc2ccccc2)cc1 + chlorine, ClCl ⇌ Cc1ccc(NC(=O)Nc2ccccc2)cc1Cl + hydrogen chloride, Cl: -125.4 | -119.7
Cc1ccc(NC(=O)Nc2ccccc2)cc1 + nitric acid, O[N+](=O)[O-] ⇌ Cc1ccc(NC(=O)Nc2cccc([N+](=O)[O-])c2)cc1 + water, O: -130.4 | -123.3
Cc1ccc(NC(N)=O)cc1 + nitric acid, O[N+](=O)[O-] ⇌ Cc1ccc(NC(N)=O)cc1[N+](=O)[O-] + water, O: -121.2 | -111.8
Cc1ccc(NC(N)=O)cc1 + water, O ⇌ Cc1ccc(N)cc1 + NC(=O)O: -0.7 | -6.9